# Proton affinities, computed (isolated molecules, 298.15 K, from a machine-learned potential, ±2 kJ/mol)

## C=Cc1ccccc1N(C)C

| ion formed | atom | proton affinity (kJ/mol) |
| --- | --- | --- |
| C=Cc1ccccc1[NH+](C)C | N | 954 |

## C=Cc1ccccc1O

| ion formed | atom | proton affinity (kJ/mol) |
| --- | --- | --- |
| C=Cc1ccccc1[OH2+] | O | 768 |

## C=Cc1ccccc1S

| ion formed | atom | proton affinity (kJ/mol) |
| --- | --- | --- |
| C=Cc1ccccc1[SH2+] | S | 799 |